# Geometry and vibrations (calculated, isolated molecules, Å, at the energy minimum)

## C[S@](=O)/C=C(/N)C1CC1, C6H11NOS

Frequencies (harmonic, cm-1): 45, 83, 104, 138, 228, 243, 256, 284, 361, 376, 416, 445, 500, 556, 621, 705, 737, 781, 809, 835, 867, 944, 951, 970, 982, 1060, 1092, 1105, 1119, 1128, 1139, 1207, 1222, 1240, 1328, 1338, 1442, 1455, 1474, 1475, 1518, 1638, 1677, 3042, 3142, 3142, 3148, 3151, 3157, 3163, 3232, 3248, 3575, 3691
Zero-point energy: 434 kJ/mol
Entropy at 298.15 K (vibrations below 60 cm^-1 counted as 60): 417.2 J/(mol K)
Rotational constants (GHz): 2.320, 0.952, 0.759

20
C[S@](=O)/C=C(/N)C1CC1
H 0.4922 -1.2876 2.5847
H 1.5585 3.0368 1.1033
H -2.3971 -1.9913 -2.6202
S -0.7242 -0.7505 -1.5251
C -2.0173 -1.9955 -1.6017
C 0.8970 1.8009 -0.6338
H 0.4797 2.6471 -1.1569
H -1.5811 -2.9662 -1.3724
H -0.2481 -2.1166 0.4472
H 1.3379 1.0441 -1.2652
H -2.8074 -1.7422 -0.8981
C 1.5331 2.0340 0.7065
C -0.2674 -1.0771 0.1367
O 0.3545 -1.2386 -2.4245
N 0.3647 -0.3286 2.3113
H 1.0054 0.3133 2.7446
C 0.1005 -0.0901 0.9779
C 0.1897 1.3490 0.6074
H -0.6584 1.9397 0.9273
H 2.3878 1.4194 0.9510

## C[S@](=O)/C=C(\N)C1CC1, C6H11NOS

Frequencies (harmonic, cm-1): 47, 72, 90, 183, 218, 238, 274, 330, 362, 401, 470, 507, 527, 646, 690, 701, 747, 778, 799, 834, 842, 942, 952, 968, 978, 1056, 1060, 1089, 1101, 1135, 1151, 1206, 1229, 1257, 1328, 1347, 1450, 1456, 1468, 1472, 1518, 1633, 1686, 3042, 3147, 3152, 3154, 3155, 3159, 3222, 3237, 3250, 3433, 3643
Zero-point energy: 436 kJ/mol
Entropy at 298.15 K (vibrations below 60 cm^-1 counted as 60): 413.2 J/(mol K)
Rotational constants (GHz): 3.054, 0.764, 0.721

20
C[S@](=O)/C=C(\N)C1CC1
H -1.9702 1.2906 0.2253
S 1.7356 -1.5912 -0.8374
C 0.7993 -2.1463 -2.2710
C 0.8545 -0.1014 -0.5269
H -1.4562 2.3228 2.4289
N -0.9344 -1.1633 0.6697
H -0.2489 -2.2235 -1.9901
H 1.3165 0.7953 -0.9086
H -1.5279 -1.0009 1.4653
C -0.6379 1.8790 1.8834
C -0.1884 2.5301 0.6061
H -0.7060 3.4178 0.2779
O 1.4136 -2.5742 0.2439
H -0.3564 -1.9974 0.7260
H 0.9339 -1.4273 -3.0765
C -0.2770 -0.0491 0.2104
H 0.1231 1.4076 2.4873
H 0.8689 2.5118 0.3931
H 1.1964 -3.1179 -2.5561
C -0.9387 1.2374 0.5493